## Computed bond lengths and angles (gas phase, atoms numbered as in the SMILES, hydrogens last)

### CS/C=C(\O)CC(C)(C)C

| bond | length (Å) |
| --- | --- |
| C1-S2 | 1.809 |
| S2-C3 | 1.754 |
| C3=C4 | 1.346 |
| C4-O5 | 1.353 |
| C4-C6 | 1.494 |
| C6-C7 | 1.544 |
| C7-C8 | 1.526 |
| C7-C9 | 1.527 |
| C7-C10 | 1.526 |

| angle | value (degrees) |
| --- | --- |
| C1-S2-C3 | 100.9 |
| S2-C3-C4 | 120.7 |
| C3-C4-O5 | 122.7 |
| C3-C4-C6 | 124.0 |
| O5-C4-C6 | 113.3 |
| C4-C6-C7 | 115.7 |
| C6-C7-C8 | 111.3 |
| C6-C7-C9 | 107.2 |
| C6-C7-C10 | 110.2 |
| C8-C7-C9 | 109.2 |
| C8-C7-C10 | 109.7 |
| C9-C7-C10 | 109.2 |

### CS/C=C(/O)CC1CCC1

| bond | length (Å) |
| --- | --- |
| C1-S2 | 1.806 |
| S2-C3 | 1.750 |
| C3=C4 | 1.343 |
| C4-O5 | 1.366 |
| C4-C6 | 1.490 |
| C6-C7 | 1.520 |
| C7-C8 | 1.544 |
| C8-C9 | 1.544 |
| C9-C10 | 1.545 |
| C10-C7 | 1.545 |

| angle | value (degrees) |
| --- | --- |
| C1-S2-C3 | 100.3 |
| S2-C3-C4 | 123.8 |
| C3-C4-O5 | 121.7 |
| C3-C4-C6 | 127.1 |
| O5-C4-C6 | 111.2 |
| C4-C6-C7 | 111.8 |
| C6-C7-C8 | 118.4 |
| C6-C7-C10 | 118.5 |
| C8-C7-C10 | 88.1 |
| C7-C8-C9 | 88.1 |
| C8-C9-C10 | 88.2 |
| C9-C10-C7 | 88.1 |